Computed positions (bohr), displacements from the relaxed shape (bohr), forces (hartree/bohr, ±0.00018) and work on the way back, half of force times distance (hartree), distorted molecules. Atoms in the order of the SMILES, hydrogens last

COc1ccc(-c2cc(OC)no2)cc1

atom x y z dx dy dz Fx Fy Fz work
C1 -2.972 0.385 -9.170 0.185 -0.050 0.150 -0.1368 0.0222 -0.0767 0.0190
O2 -0.800 0.959 -8.197 -0.006 -0.047 0.005 0.0470 0.0005 0.0796 0.0000
C3 -0.795 0.518 -5.397 -0.200 -0.159 0.273 0.3158 0.1457 -0.2516 0.0775
C4 -2.433 -0.325 -4.213 0.105 -0.130 -0.088 -0.2224 -0.0845 0.1657 0.0135
C5 -2.104 -0.323 -1.605 0.019 0.141 -0.063 -0.1107 -0.0653 0.0278 0.0065
C6 0.068 -0.035 -0.681 -0.138 -0.163 -0.206 0.1769 0.0549 0.1187 0.0289
C7 0.785 -0.341 2.345 0.156 -0.190 0.114 -0.0139 0.0272 -0.1174 0.0104
C8 2.723 0.244 3.747 0.063 -0.018 0.002 0.0300 0.0117 0.0472 -0.0009
C9 1.530 -0.272 6.253 -0.221 0.124 0.073 0.1590 0.0046 0.0274 0.0163
O10 3.189 -0.443 8.221 0.057 -0.166 -0.061 -0.0329 0.0210 0.0165 0.0032
C11 1.819 -1.006 10.686 -0.008 0.013 0.160 -0.0317 -0.0207 -0.1145 0.0092
N12 -0.644 -1.166 6.317 -0.035 -0.025 0.156 -0.0360 0.0045 -0.0288 0.0017
O13 -1.061 -0.938 3.714 0.273 0.049 0.093 -0.1429 -0.0516 -0.0027 0.0209
C14 2.274 1.173 -2.049 0.131 0.171 0.004 -0.1947 -0.0631 -0.0905 0.0183
C15 1.872 1.251 -4.619 0.119 -0.022 -0.004 -0.1120 -0.0339 0.0978 0.0065
H16 -3.707 -1.545 -9.132 -0.056 0.000 -0.092 0.0112 -0.0071 0.0101 0.0008
H17 -4.821 1.612 -8.556 -0.173 -0.020 -0.004 0.0420 -0.0214 0.0032 0.0034
H18 -3.155 0.892 -11.259 -0.217 0.081 0.064 0.0187 -0.0066 0.0221 0.0016
H19 -4.261 -0.645 -4.783 0.105 0.022 0.109 -0.0352 -0.0114 -0.0229 0.0032
H20 -3.608 -1.146 -0.298 0.024 -0.006 0.048 0.0182 0.0152 -0.0225 0.0004
H21 4.601 0.909 3.243 0.086 -0.012 -0.014 -0.0084 -0.0038 0.0094 0.0004
H22 1.469 -2.977 10.356 0.285 -0.011 -0.013 -0.0071 -0.0103 0.0197 0.0011
H23 0.096 0.062 10.674 -0.106 -0.139 -0.168 -0.0049 0.0053 0.0089 0.0009
H24 3.154 -0.545 11.879 -0.029 0.279 -0.170 0.0575 0.0185 0.0725 0.0044
H25 3.861 1.258 -1.318 -0.104 -0.218 -0.057 0.1500 0.0182 0.0741 0.0119
H26 3.203 1.836 -5.743 -0.032 -0.113 0.104 0.0632 0.0303 -0.0730 0.0065

Sum of the work: 0.2654 hartree. Energy above the relaxed shape: 0.2505 hartree

O=C(O)/C=C/Cc1ccncc1

atom x y z dx dy dz Fx Fy Fz work
O1 -3.612 -0.496 -6.851 0.148 -0.173 -0.103 -0.0226 0.1040 -0.3296 -0.0063
C2 -3.330 -1.026 -4.950 0.266 0.233 -0.272 -0.0188 -0.1563 0.3907 0.0738
O3 -5.155 -2.773 -3.646 -0.090 0.433 0.284 -0.0151 -0.0152 -0.0646 0.0118
C4 -1.785 -0.537 -2.593 0.050 -0.052 0.064 0.0397 0.0976 -0.1882 0.0076
C5 -0.177 1.253 -3.484 0.065 -0.174 -0.424 0.0182 -0.0032 0.2090 0.0434
C6 1.511 2.676 -0.987 -0.136 0.246 0.216 0.1022 -0.3505 -0.1276 0.0638
C7 1.824 1.098 1.384 0.152 0.022 0.097 -0.1141 0.1297 -0.0333 0.0089
C8 3.198 -0.811 1.734 0.004 0.218 0.050 0.1013 -0.1438 0.0309 0.0147
C9 3.155 -2.194 4.481 0.054 0.071 0.482 0.0376 -0.0296 -0.1541 0.0372
N10 1.379 -1.472 5.823 -0.237 0.081 -0.088 -0.0003 -0.0398 0.0532 0.0039
C11 0.009 0.515 5.122 -0.151 0.045 -0.396 -0.0624 -0.0498 0.2486 0.0456
C12 -0.027 1.950 3.336 -0.147 0.120 0.064 0.2656 -0.2460 -0.1480 0.0390
H13 -6.085 -3.531 -5.148 0.067 0.061 0.195 0.0111 0.0145 0.0374 -0.0045
H14 -1.840 -1.535 -1.055 0.065 -0.021 -0.160 -0.0066 -0.0493 0.0846 0.0065
H15 -0.134 2.308 -5.016 0.178 -0.040 -0.125 -0.0042 0.0362 -0.0774 -0.0037
H16 3.535 2.228 -2.096 0.016 -0.106 -0.023 -0.0410 0.0250 0.0286 0.0020
H17 1.379 4.293 -0.778 0.118 -0.144 0.133 -0.0348 0.2813 0.0333 0.0201
H18 4.337 -1.830 0.086 -0.104 -0.120 -0.127 -0.0197 0.0293 0.0393 0.0032
H19 4.196 -4.214 4.256 -0.079 -0.311 -0.082 -0.0222 0.0514 0.0299 0.0083
H20 -1.087 1.131 6.971 -0.053 0.100 -0.111 0.0068 -0.0113 -0.0410 -0.0015
H21 -0.906 3.229 3.300 0.202 -0.223 0.220 -0.2205 0.3256 -0.0219 0.0610

Sum of the work: 0.4348 hartree. Energy above the relaxed shape: 0.4059 hartree